Deprotonation enthalpies of NC1=CCC1 (calculated, gas phase, 298.15 K, machine-learned potential, ±1.7 kJ/mol):

ion formed	atom	deprotonation enthalpy (kJ/mol)
[NH-]C1=CCC1	N	1554.8